Conformers of O/C=C/CC(F)(F)F (computed, isolated molecules, atoms numbered as in the SMILES, hydrogens last, machine-learned potential, ±0.004 eV)

conformer	shape	ΔE (eV)
1	H9-O1-C2-C3 -2°; C2-C3-C4-C5 -116°; C3-C4-C5-F6 62°	0.000
2	H9-O1-C2-C3 180°; C2-C3-C4-C5 -114°; C3-C4-C5-F6 62°	0.048
3	H9-O1-C2-C3 0°; C2-C3-C4-C5 0°; C3-C4-C5-F6 180°	0.104